# Conformers, computed (gas phase, atoms numbered as in the SMILES, hydrogens last, from a machine-learned potential, ±0.4 kJ/mol)

## COc1ccc(COC(=N)CS)cc1

{"conformer": "1", "shape": "C1-O2-C3-C4 179°; C5-C6-C7-O8 -75°; C6-C7-O8-C9 -83°; C7-O8-C9-N10 -5°; O8-C9-C11-S12 172°", "relative_energy_kj_per_mol": 0.0}
{"conformer": "2", "shape": "C1-O2-C3-C4 0°; C5-C6-C7-O8 -102°; C6-C7-O8-C9 84°; C7-O8-C9-N10 3°; O8-C9-C11-S12 175°", "relative_energy_kj_per_mol": 0.0}
{"conformer": "3", "shape": "C1-O2-C3-C4 -179°; C5-C6-C7-O8 -92°; C6-C7-O8-C9 88°; C7-O8-C9-N10 3°; O8-C9-C11-S12 -172°", "relative_energy_kj_per_mol": 0.8}
{"conformer": "4", "shape": "C1-O2-C3-C4 -1°; C5-C6-C7-O8 92°; C6-C7-O8-C9 180°; C7-O8-C9-N10 1°; O8-C9-C11-S12 -175°", "relative_energy_kj_per_mol": 1.5}
{"conformer": "5", "shape": "C1-O2-C3-C4 -1°; C5-C6-C7-O8 -117°; C6-C7-O8-C9 -174°; C7-O8-C9-N10 0°; O8-C9-C11-S12 -171°", "relative_energy_kj_per_mol": 2.1}

## C#CCOC(=O)CC

{"conformer": "1", "shape": "C2-C3-O4-C5 -180°; C3-O4-C5-O6 0°; O4-C5-C7-C8 -179°", "relative_energy_kj_per_mol": 0.0}
{"conformer": "2", "shape": "C2-C3-O4-C5 82°; C3-O4-C5-O6 3°; O4-C5-C7-C8 -171°", "relative_energy_kj_per_mol": 0.5}
{"conformer": "3", "shape": "C2-C3-O4-C5 82°; C3-O4-C5-O6 4°; O4-C5-C7-C8 87°", "relative_energy_kj_per_mol": 3.5}

## CO/C(C)=N/CC1CC1

{"conformer": "1", "shape": "C1-O2-C3-C4 180°; C3-N5-C6-C7 180°; N5-C6-C7-C8 36°", "relative_energy_kj_per_mol": 0.0}
{"conformer": "2", "shape": "C1-O2-C3-C4 180°; C3-N5-C6-C7 106°; N5-C6-C7-C8 35°", "relative_energy_kj_per_mol": 1.4}
{"conformer": "3", "shape": "C1-O2-C3-C4 -180°; C3-N5-C6-C7 121°; N5-C6-C7-C8 -86°", "relative_energy_kj_per_mol": 1.9}
{"conformer": "4", "shape": "C1-O2-C3-C4 -180°; C3-N5-C6-C7 179°; N5-C6-C7-C8 -154°", "relative_energy_kj_per_mol": 2.5}

## C=CC[C@@H]1CC[C@@H](S)C1

{"conformer": "1", "shape": "C1-C2-C3-C4 118°; C2-C3-C4-C5 -63°; C6-C7-S8-H21 173°", "relative_energy_kj_per_mol": 0.0}
{"conformer": "2", "shape": "C1-C2-C3-C4 -116°; C2-C3-C4-C5 -63°; C6-C7-S8-H21 -179°", "relative_energy_kj_per_mol": 0.5}
{"conformer": "3", "shape": "C1-C2-C3-C4 117°; C2-C3-C4-C5 -65°; C6-C7-S8-H21 -55°", "relative_energy_kj_per_mol": 1.3}
{"conformer": "4", "shape": "C1-C2-C3-C4 117°; C2-C3-C4-C5 -180°; C6-C7-S8-H21 -59°", "relative_energy_kj_per_mol": 1.7}
{"conformer": "5", "shape": "C1-C2-C3-C4 119°; C2-C3-C4-C5 -67°; C6-C7-S8-H21 -67°", "relative_energy_kj_per_mol": 2.1}

## C=CC[C@@H]1CC[C@H](S)C1

{"conformer": "1", "shape": "C1-C2-C3-C4 -118°; C2-C3-C4-C5 -177°; C6-C7-S8-H21 178°", "relative_energy_kj_per_mol": 0.0}
{"conformer": "2", "shape": "C1-C2-C3-C4 119°; C2-C3-C4-C5 -64°; C6-C7-S8-H21 -60°", "relative_energy_kj_per_mol": 0.0}
{"conformer": "3", "shape": "C1-C2-C3-C4 118°; C2-C3-C4-C5 -65°; C6-C7-S8-H21 61°", "relative_energy_kj_per_mol": 0.5}
{"conformer": "4", "shape": "C1-C2-C3-C4 116°; C2-C3-C4-C5 -179°; C6-C7-S8-H21 178°", "relative_energy_kj_per_mol": 1.3}
{"conformer": "5", "shape": "C1-C2-C3-C4 -118°; C2-C3-C4-C5 -177°; C6-C7-S8-H21 63°", "relative_energy_kj_per_mol": 1.4}

## CC[C@@H](CO)c1ccco1

{"conformer": "1", "shape": "C1-C2-C3-C4 177°; C2-C3-C4-O5 -175°; C3-C4-O5-H19 -54°; C2-C3-C6-C7 132°", "relative_energy_kj_per_mol": 0.0}
{"conformer": "2", "shape": "C1-C2-C3-C4 57°; C2-C3-C4-O5 52°; C3-C4-O5-H19 57°; C2-C3-C6-C7 110°", "relative_energy_kj_per_mol": 4.2}
{"conformer": "3", "shape": "C1-C2-C3-C4 167°; C2-C3-C4-O5 -171°; C3-C4-O5-H19 -47°; C2-C3-C6-C7 -18°", "relative_energy_kj_per_mol": 5.2}
{"conformer": "4", "shape": "C1-C2-C3-C4 175°; C2-C3-C4-O5 -62°; C3-C4-O5-H19 178°; C2-C3-C6-C7 120°", "relative_energy_kj_per_mol": 5.9}
{"conformer": "5", "shape": "C1-C2-C3-C4 173°; C2-C3-C4-O5 -60°; C3-C4-O5-H19 -71°; C2-C3-C6-C7 118°", "relative_energy_kj_per_mol": 6.8}